Enthalpies of isomers (calculated, gas phase, 298.15 K):

**CH3N3O2 (±0.16 kcal/mol)**

| isomer | ΔH relative to the lowest isomer listed (kcal/mol) |
| --- | --- |
| N/N=C/[N+](=O)[O-] | 4.7 |
| N/N=C\[N+](=O)[O-] | 0.0 |

**C10H16ClN (±0.2 kcal/mol)**

| isomer | ΔH relative to the lowest isomer listed (kcal/mol) |
| --- | --- |
| C=C[C@H](CCl)N/C=C\C1CCC1 | 0.7 |
| C=C[C@H](CCl)N/C=C/C1CCC1 | 0.0 |

**C10H13NO2 (±0.6 kcal/mol)**

| isomer | ΔH relative to the lowest isomer listed (kcal/mol) |
| --- | --- |
| CC#C[C@H]1C(=O)NC(=O)[C@@H]1C(C)C | 4.6 |
| CC(=O)C[C@H](CO)c1ccncc1 | 0.0 |

**C17H21BF2O3S (±0.3 kcal/mol)**

| isomer | ΔH relative to the lowest isomer listed (kcal/mol) |
| --- | --- |
| O=C([C@H]1Cc2ccccc2C[C@H](C(F)F)C1)[C@@]1(B(O)O)CCCS1 | 3.2 |
| O=C([C@H]1Cc2ccccc2C[C@H](C(F)F)C1)[C@]1(B(O)O)CCCS1 | 1.4 |
| O=C([C@H]1Cc2ccccc2C[C@@H](C(F)F)C1)[C@]1(B(O)O)CCCS1 | 0.9 |
| O=C([C@H]1Cc2ccccc2C[C@@H](C(F)F)C1)[C@@]1(B(O)O)CCCS1 | 0.0 |

**C3H9NSi (±0.15 kcal/mol)**

| isomer | ΔH relative to the lowest isomer listed (kcal/mol) |
| --- | --- |
| C/C([SiH3])=C/N | 1.8 |
| C/C([SiH3])=C\N | 0.0 |

**C8H11NO (±0.2 kcal/mol)**

| isomer | ΔH relative to the lowest isomer listed (kcal/mol) |
| --- | --- |
| NC/C=C/C=C\C=C/C=O | 4.4 |
| NC/C=C/C=C/C=C\C=O | 2.7 |
| NC/C=C/C=C\C=C\C=O | 1.6 |
| NC/C=C/C=C/C=C/C=O | 0.0 |

**C8H9ClN2O (±0.2 kcal/mol)**

| isomer | ΔH relative to the lowest isomer listed (kcal/mol) |
| --- | --- |
| CC(=O)[C@H]1C[C@@H](Cl)c2cn[nH]c21 | 1.1 |
| CC(=O)[C@H]1C[C@H](Cl)c2cn[nH]c21 | 0.0 |

**C5H10N2O5S (±0.6 kcal/mol)**

| isomer | ΔH relative to the lowest isomer listed (kcal/mol) |
| --- | --- |
| CS(=O)(=O)[C@H]1CN([N+](=O)[O-])CCO1 | 113.1 |
| CS(=O)(=O)N1CCO[C@H]([N+](=O)[O-])C1 | 95.5 |
| NS(=O)(=O)[C@H]1CCCO[C@H]1[N+](=O)[O-] | 87.1 |
| CS(=O)(=O)COC(=O)[C@H](N)C(N)=O | 11.1 |
| NS(=O)(=O)[C@]1(C(=O)O)C[C@@H](O)CN1 | 11.1 |
| COC(=O)CNS(=O)(=O)CC(N)=O | 8.3 |
| CS(=O)(=O)CNC(=O)[C@H](N)C(=O)O | 0.6 |
| CS(=O)(=O)[C@H](N)C(=O)NCC(=O)O | 0.0 |